Calculated forces (eV/Å, ±0.009) and positions (Å), distorted molecules. Atoms in the order of the SMILES, hydrogens last

**C[S@@](=O)[C@@H](O)CCCl**

Energy above the relaxed shape: 4.46 eV

17
forces, positions
C 0.72 -10.36 12.44 1.27 1.54 1.28
S 1.53 -0.85 0.54 1.77 -0.10 0.67
O 0.51 0.83 -0.33 1.87 -1.00 1.88
C -0.34 5.10 5.14 0.23 -0.80 -0.06
O -7.96 7.71 -12.99 -0.53 -1.04 1.18
C -9.84 -3.22 6.95 -0.30 0.26 -0.99
C -2.50 -0.61 -1.10 -1.59 -0.36 -1.60
Cl 0.11 -0.07 -0.53 -1.12 -1.75 -2.65
H -0.49 -0.55 -1.52 1.97 1.88 2.11
H -2.81 9.45 -9.88 1.06 2.13 0.68
H 1.88 0.61 -1.10 0.28 1.28 1.87
H 1.25 -4.11 -2.04 0.52 -1.61 -0.53
H 7.51 -6.99 9.54 -0.16 -1.44 1.77
H 1.51 -0.32 -0.34 -0.85 1.05 -0.39
H 5.20 2.72 -5.63 0.27 0.59 -1.66
H 1.94 -0.73 1.05 -2.32 0.29 -2.24
H 1.76 1.39 -0.19 -2.35 -0.91 -0.92

Bond to hydrogen, length, relaxed length, force on H away from its neighbour:
C1–H9 1.14 1.09 -1.57
C1–H10 0.87 1.08 13.94
C1–H11 1.18 1.09 -2.26
C4–H12 0.98 1.10 4.74
O5–H13 0.80 0.97 13.95
C6–H14 1.13 1.09 -1.13
C6–H15 0.94 1.09 8.13
C7–H16 1.17 1.09 -2.19
C7–H17 1.16 1.08 -1.93

**C=CCO[C@@H](C#CC)C=C**

Energy above the relaxed shape: 6.31 eV

22
forces, positions
C -19.81 7.34 7.16 3.53 -0.45 -1.21
C 5.97 -7.24 -4.65 2.34 -0.78 -1.72
C -4.76 4.42 -0.32 0.99 -0.62 -1.55
O -3.12 -1.32 -0.44 0.95 0.56 -0.65
C 4.68 1.34 -4.12 -0.59 0.86 -0.31
C -1.29 -0.29 0.34 -1.11 -0.22 0.37
C -0.15 -1.37 1.98 -1.77 -1.05 0.94
C 0.18 -4.62 -9.12 -2.39 -2.07 1.81
C -3.39 4.19 7.40 -0.38 2.13 0.30
C 1.86 -0.46 -2.41 -1.07 2.49 1.54
H 15.77 -4.09 -4.55 4.33 -0.63 -1.43
H 2.27 -1.42 -1.32 3.16 0.36 -0.40
H -0.28 2.56 1.65 2.46 -1.77 -2.53
H 1.15 -0.82 2.54 0.49 -0.28 -2.64
H 1.02 0.16 -0.08 0.31 -1.42 -1.19
H -0.49 -1.38 0.34 -0.94 1.19 -1.32
H 2.07 -0.01 1.27 -3.45 -2.24 1.27
H -0.68 1.61 5.96 -2.60 -1.86 2.72
H -1.73 3.41 0.66 -1.79 -3.19 1.67
H 0.49 -0.85 -1.01 0.10 3.02 -0.06
H 0.82 1.16 -0.30 -1.73 1.72 2.02
H -0.58 -2.31 -0.99 -0.89 3.55 2.01

Bond to hydrogen, length, relaxed length, force on H away from its neighbour:
C1–H11 0.85 1.08 16.91
C1–H12 1.20 1.08 -2.54
C2–H13 1.28 1.08 -3.04
C3–H14 1.25 1.10 -2.91
C3–H15 1.11 1.09 -0.77
C5–H16 1.12 1.10 -0.56
C8–H17 1.20 1.09 -2.40
C8–H18 0.96 1.08 6.17
C8–H19 1.28 1.09 -3.87
C9–H20 1.07 1.08 -0.15
C10–H21 1.12 1.09 -1.41
C10–H22 1.17 1.07 -2.57

**C=C[C@@H](OC(=O)COC(C)=O)C(=O)OC**

Energy above the relaxed shape: 0.38 eV

27
forces, positions
C 0.20 -0.36 1.43 -1.92 3.08 -0.07
C 0.74 -0.66 1.70 -1.57 2.32 -1.09
C 1.89 -0.34 0.18 -0.81 1.05 -0.96
O -0.08 0.25 -0.06 -0.45 0.82 0.40
C -1.28 1.12 3.38 0.44 -0.18 0.60
O 1.35 -1.51 -2.57 0.96 -0.82 -0.22
C -0.92 0.36 -0.54 0.62 -0.40 2.12
O 0.38 0.69 -0.14 1.66 -1.31 2.38
C 0.57 -0.28 -0.44 2.89 -0.77 2.13
C 0.26 0.39 0.09 3.94 -1.85 2.32
O -0.39 -0.91 0.43 3.08 0.37 1.77
C -0.15 1.25 -3.08 -1.60 -0.13 -1.43
O -0.72 -1.57 1.61 -2.12 -0.96 -0.79
O 0.28 -0.17 0.93 -1.73 -0.06 -2.80
C 0.99 0.42 -0.05 -2.53 -1.13 -3.36
H -0.26 0.54 -0.19 -2.46 3.98 -0.22
H -0.16 0.04 -1.19 -1.70 2.83 1.00
H -0.59 0.62 -1.90 -1.73 2.60 -2.07
H -1.09 0.19 0.38 0.16 1.05 -1.55
H 0.07 -0.19 0.05 0.77 0.58 2.59
H 0.35 0.18 -0.18 -0.31 -0.85 2.51
H -0.03 -0.14 -0.32 3.88 -2.17 3.37
H 0.20 0.64 0.47 3.73 -2.71 1.65
H -0.64 -0.37 -0.13 4.94 -1.41 2.16
H -0.76 -0.18 0.25 -3.52 -1.04 -2.97
H -0.02 -0.14 -0.05 -2.52 -0.94 -4.43
H -0.18 0.11 -0.08 -2.09 -2.09 -3.11

Bond to hydrogen, length, relaxed length, force on H away from its neighbour:
C1–H16 1.06 1.08 0.62
C1–H17 1.12 1.08 -1.18
C2–H18 1.03 1.08 2.06
C3–H19 1.14 1.09 -1.13
C7–H20 1.10 1.09 -0.14
C7–H21 1.10 1.09 -0.43
C10–H22 1.10 1.09 -0.26
C10–H23 1.11 1.09 -0.82
C10–H24 1.10 1.08 -0.71
C15–H25 1.07 1.09 0.78
C15–H26 1.09 1.07 0.02
C15–H27 1.09 1.09 -0.19